# Vibrations (calculated, gas phase, harmonic)

## CC(=O)OCCc1cccc(S(C)(=O)=O)c1, C11H14O4S

Harmonic vibrations (cm^-1): 29, 36, 53, 72, 105, 112, 122, 129, 169, 216, 253, 265, 292, 316, 331, 350, 402, 435, 443, 466, 497, 531, 554, 601, 623, 642, 692, 709, 775, 812, 838, 849, 903, 933, 946, 975, 976, 996, 1004, 1014, 1016, 1066, 1074, 1100, 1112, 1125, 1181, 1186, 1224, 1245, 1258, 1300, 1327, 1341, 1351, 1372, 1375, 1405, 1423, 1459, 1461, 1464, 1485, 1487, 1490, 1501, 1517, 1627, 1649, 1803, 3049, 3055, 3060, 3080, 3100, 3136, 3143, 3166, 3176, 3176, 3178, 3188, 3201, 3217
Zero-point energy: 149.8 kcal/mol
Entropy at 298.15 K (vibrations below 60 cm^-1 counted as 60): 534.0 J/(mol K)
Rotational constants (GHz): 0.735, 0.365, 0.306

## CC(C)[C@H]1CC[C@@H]2CCCS[C@@H]2C1, C12H22S

Harmonic vibrations (cm^-1): 49, 69, 75, 116, 177, 214, 235, 249, 262, 267, 274, 308, 350, 366, 412, 458, 476, 511, 529, 551, 626, 689, 707, 780, 808, 847, 870, 879, 904, 928, 932, 954, 970, 986, 996, 1026, 1044, 1069, 1086, 1088, 1102, 1115, 1133, 1158, 1172, 1197, 1216, 1227, 1241, 1267, 1274, 1291, 1306, 1315, 1322, 1326, 1348, 1361, 1365, 1370, 1378, 1391, 1401, 1402, 1406, 1417, 1425, 1482, 1486, 1490, 1493, 1497, 1500, 1505, 1508, 1514, 1518, 2986, 2996, 3008, 3015, 3020, 3021, 3027, 3030, 3035, 3038, 3053, 3054, 3062, 3071, 3079, 3080, 3082, 3103, 3107, 3107, 3108, 3114
Zero-point energy: 201.9 kcal/mol
Entropy at 298.15 K (vibrations below 60 cm^-1 counted as 60): 476.5 J/(mol K)
Rotational constants (GHz): 1.407, 0.430, 0.371

## OC[C@H]1CCCCCS1, C7H14OS

Harmonic vibrations (cm^-1): 82, 133, 175, 197, 226, 275, 293, 329, 398, 424, 456, 474, 542, 642, 689, 771, 818, 838, 911, 935, 963, 1010, 1038, 1068, 1073, 1107, 1109, 1134, 1170, 1208, 1223, 1240, 1268, 1290, 1301, 1324, 1346, 1378, 1379, 1386, 1398, 1403, 1437, 1466, 1482, 1486, 1498, 1501, 1514, 2995, 3015, 3020, 3023, 3040, 3041, 3048, 3063, 3069, 3076, 3086, 3089, 3102, 3769
Zero-point energy: 129.0 kcal/mol
Entropy at 298.15 K (vibrations below 60 cm^-1 counted as 60): 395.3 J/(mol K)
Rotational constants (GHz): 2.150, 1.035, 0.802

## C[Si](C)(C)CCO[C@H]1CN[C@H](F)S1, C8H18FNOSSi

Harmonic vibrations (cm^-1): 20, 34, 52, 78, 109, 131, 154, 164, 166, 179, 192, 206, 218, 229, 242, 273, 337, 393, 404, 483, 503, 586, 592, 620, 674, 681, 683, 706, 708, 740, 770, 778, 807, 818, 863, 870, 879, 931, 952, 971, 991, 1020, 1064, 1118, 1141, 1168, 1207, 1226, 1237, 1240, 1280, 1289, 1294, 1306, 1320, 1347, 1355, 1401, 1428, 1442, 1456, 1461, 1462, 1469, 1472, 1478, 1488, 1490, 1530, 2986, 3017, 3023, 3024, 3026, 3029, 3044, 3072, 3083, 3104, 3108, 3108, 3109, 3110, 3114, 3126, 3144, 3547
Zero-point energy: 161.8 kcal/mol
Entropy at 298.15 K (vibrations below 60 cm^-1 counted as 60): 542.8 J/(mol K)
Rotational constants (GHz): 1.128, 0.323, 0.310

## C[Si](C)(C)CCO[C@H]1CN[C@@H](F)S1, C8H18FNOSSi

Harmonic vibrations (cm^-1): 8, 38, 42, 61, 105, 113, 122, 158, 163, 168, 190, 201, 219, 221, 248, 266, 345, 363, 400, 454, 511, 569, 589, 631, 676, 677, 681, 703, 710, 739, 768, 774, 799, 823, 863, 866, 878, 926, 958, 990, 997, 1040, 1061, 1122, 1137, 1167, 1216, 1231, 1237, 1279, 1282, 1289, 1295, 1301, 1321, 1348, 1358, 1374, 1428, 1445, 1454, 1457, 1461, 1468, 1472, 1475, 1485, 1494, 1530, 2987, 3021, 3024, 3024, 3031, 3033, 3041, 3072, 3073, 3103, 3105, 3106, 3108, 3109, 3114, 3130, 3131, 3535
Zero-point energy: 161.5 kcal/mol
Entropy at 298.15 K (vibrations below 60 cm^-1 counted as 60): 549.6 J/(mol K)
Rotational constants (GHz): 1.012, 0.384, 0.353